Heats of reaction (calculated, isolated molecules, 298.15 K, from a machine-learned potential, ±3 kJ/mol):

{"reaction": "O=Cc1nc(Cl)co1 + ClCl (chlorine) ⇌ O=Cc1nc(Cl)c(Cl)o1 + Cl (hydrogen chloride)", "delta_h_kj_per_mol": -103, "gibbs_energy_of_reaction_kj_per_mol": -101}
{"reaction": "O=Cc1nc(Cl)co1 + C#N (hydrogen cyanide) ⇌ N#CC(O)c1nc(Cl)co1", "delta_h_kj_per_mol": -47, "gibbs_energy_of_reaction_kj_per_mol": -1}
{"reaction": "O=Cc1nc(Cl)co1 + C (methane) ⇌ C=O (formaldehyde) + Cc1nc(Cl)co1", "delta_h_kj_per_mol": 19, "gibbs_energy_of_reaction_kj_per_mol": 12}
{"reaction": "O=Cc1nc(Cl)co1 + O[N+](=O)[O-] (nitric acid) ⇌ O=Cc1nc(Cl)c([N+](=O)[O-])o1 + O (water)", "delta_h_kj_per_mol": -74, "gibbs_energy_of_reaction_kj_per_mol": -69}
{"reaction": "O=Cc1nc(Cl)co1 + [H][H] (hydrogen) ⇌ OCc1nc(Cl)co1", "delta_h_kj_per_mol": -84, "gibbs_energy_of_reaction_kj_per_mol": -50}
{"reaction": "O=Cc1nc(Cl)co1 + CN (methylamine) ⇌ CN=Cc1nc(Cl)co1 + O (water)", "delta_h_kj_per_mol": -33, "gibbs_energy_of_reaction_kj_per_mol": -28}
{"reaction": "O=Cc1nc(Cl)co1 + OO (hydrogen peroxide) ⇌ O=C(O)c1nc(Cl)co1 + O (water)", "delta_h_kj_per_mol": -356, "gibbs_energy_of_reaction_kj_per_mol": -349}
{"reaction": "O=Cc1nc(Cl)co1 + O (water) ⇌ OC(O)c1nc(Cl)co1", "delta_h_kj_per_mol": -29, "gibbs_energy_of_reaction_kj_per_mol": 17}
{"reaction": "O=Cc1nc(O)co1 + ClCl (chlorine) ⇌ O=Cc1nc(O)c(Cl)o1 + Cl (hydrogen chloride)", "delta_h_kj_per_mol": -101, "gibbs_energy_of_reaction_kj_per_mol": -100}
{"reaction": "O=Cc1nc(O)co1 + C (methane) ⇌ C=O (formaldehyde) + Cc1nc(O)co1", "delta_h_kj_per_mol": 23, "gibbs_energy_of_reaction_kj_per_mol": 15}
{"reaction": "O=Cc1nc(O)co1 + NO (hydroxylamine) ⇌ ON=Cc1nc(O)co1 + O (water)", "delta_h_kj_per_mol": -62, "gibbs_energy_of_reaction_kj_per_mol": -56}
{"reaction": "O=Cc1nc(O)co1 + O[N+](=O)[O-] (nitric acid) ⇌ O=Cc1nc(O)c([N+](=O)[O-])o1 + O (water)", "delta_h_kj_per_mol": -101, "gibbs_energy_of_reaction_kj_per_mol": -94}
{"reaction": "O=Cc1nc(O)co1 + CO (methanol) ⇌ COC(O)c1nc(O)co1", "delta_h_kj_per_mol": -48, "gibbs_energy_of_reaction_kj_per_mol": 4}
{"reaction": "O=Cc1nc(O)co1 + [H][H] (hydrogen) ⇌ OCc1nc(O)co1", "delta_h_kj_per_mol": -81, "gibbs_energy_of_reaction_kj_per_mol": -47}
{"reaction": "O=Cc1nc(O)co1 + O (water) ⇌ Oc1coc(C(O)O)n1", "delta_h_kj_per_mol": -26, "gibbs_energy_of_reaction_kj_per_mol": 20}
{"reaction": "O=Cc1nc(O)co1 + OO (hydrogen peroxide) ⇌ O=C(O)c1nc(O)co1 + O (water)", "delta_h_kj_per_mol": -354, "gibbs_energy_of_reaction_kj_per_mol": -348}
{"reaction": "O=Cc1ncco1 + O[N+](=O)[O-] (nitric acid) ⇌ O=Cc1ncc([N+](=O)[O-])o1 + O (water)", "delta_h_kj_per_mol": -83, "gibbs_energy_of_reaction_kj_per_mol": -79}
{"reaction": "O=Cc1ncco1 + NO (hydroxylamine) ⇌ ON=Cc1ncco1 + O (water)", "delta_h_kj_per_mol": -63, "gibbs_energy_of_reaction_kj_per_mol": -54}
{"reaction": "O=Cc1ncco1 + C#N (hydrogen cyanide) ⇌ N#CC(O)c1ncco1", "delta_h_kj_per_mol": -48, "gibbs_energy_of_reaction_kj_per_mol": -3}
{"reaction": "O=Cc1ncco1 + CN (methylamine) ⇌ CN=Cc1ncco1 + O (water)", "delta_h_kj_per_mol": -31, "gibbs_energy_of_reaction_kj_per_mol": -26}
{"reaction": "O=Cc1ncco1 + OO (hydrogen peroxide) ⇌ O=C(O)c1ncco1 + O (water)", "delta_h_kj_per_mol": -357, "gibbs_energy_of_reaction_kj_per_mol": -351}
{"reaction": "O=Cc1ncco1 + ClCl (chlorine) ⇌ O=Cc1ncc(Cl)o1 + Cl (hydrogen chloride)", "delta_h_kj_per_mol": -104, "gibbs_energy_of_reaction_kj_per_mol": -103}
{"reaction": "O=Cc1ncco1 + O[N+](=O)[O-] (nitric acid) ⇌ O=Cc1nc([N+](=O)[O-])co1 + O (water)", "delta_h_kj_per_mol": -95, "gibbs_energy_of_reaction_kj_per_mol": -90}
{"reaction": "O=Cc1ncco1 + [H][H] (hydrogen) ⇌ OCc1ncco1", "delta_h_kj_per_mol": -83, "gibbs_energy_of_reaction_kj_per_mol": -48}
{"reaction": "O=[N+]([O-])c1coc(-c2ccccc2)n1 + O[N+](=O)[O-] (nitric acid) ⇌ O=[N+]([O-])c1nc(-c2ccccc2)oc1[N+](=O)[O-] + O (water)", "delta_h_kj_per_mol": -59, "gibbs_energy_of_reaction_kj_per_mol": -54}
{"reaction": "O=[N+]([O-])c1coc(-c2ccccc2)n1 + ClCl (chlorine) ⇌ O=[N+]([O-])c1nc(-c2ccccc2)oc1Cl + Cl (hydrogen chloride)", "delta_h_kj_per_mol": -97, "gibbs_energy_of_reaction_kj_per_mol": -94}
{"reaction": "O=[N+]([O-])c1coc(-c2ccccc2)n1 + O[N+](=O)[O-] (nitric acid) ⇌ O=[N+]([O-])c1cccc(-c2nc([N+](=O)[O-])co2)c1 + O (water)", "delta_h_kj_per_mol": -120, "gibbs_energy_of_reaction_kj_per_mol": -114}
{"reaction": "O=[N+]([O-])c1coc(-c2ccccc2)n1 + 3 [H][H] (hydrogen) ⇌ Nc1coc(-c2ccccc2)n1 + 2 O (water)", "delta_h_kj_per_mol": -479, "gibbs_energy_of_reaction_kj_per_mol": -466}
{"reaction": "O=[N+]([O-])c1coc(-c2ccccc2)n1 + ClCl (chlorine) ⇌ O=[N+]([O-])c1coc(-c2ccc(Cl)cc2)n1 + Cl (hydrogen chloride)", "delta_h_kj_per_mol": -121, "gibbs_energy_of_reaction_kj_per_mol": -118}
{"reaction": "O=[N+]([O-])c1coc(O)n1 + 3 [H][H] (hydrogen) ⇌ Nc1coc(O)n1 + 2 O (water)", "delta_h_kj_per_mol": -481, "gibbs_energy_of_reaction_kj_per_mol": -468}
{"reaction": "O=[N+]([O-])c1coc(O)n1 + O[N+](=O)[O-] (nitric acid) ⇌ O=[N+]([O-])c1nc(O)oc1[N+](=O)[O-] + O (water)", "delta_h_kj_per_mol": -56, "gibbs_energy_of_reaction_kj_per_mol": -51}
{"reaction": "O=[N+]([O-])c1coc(O)n1 + ClCl (chlorine) ⇌ O=[N+]([O-])c1nc(O)oc1Cl + Cl (hydrogen chloride)", "delta_h_kj_per_mol": -94, "gibbs_energy_of_reaction_kj_per_mol": -92}
{"reaction": "O=[N+]([O-])c1cocn1 + 3 [H][H] (hydrogen) ⇌ Nc1cocn1 + 2 O (water)", "delta_h_kj_per_mol": -482, "gibbs_energy_of_reaction_kj_per_mol": -468}
{"reaction": "O=[N+]([O-])c1cocn1 + ClCl (chlorine) ⇌ O=[N+]([O-])c1coc(Cl)n1 + Cl (hydrogen chloride)", "delta_h_kj_per_mol": -103, "gibbs_energy_of_reaction_kj_per_mol": -101}
{"reaction": "O=[N+]([O-])c1cocn1 + ClCl (chlorine) ⇌ O=[N+]([O-])c1ncoc1Cl + Cl (hydrogen chloride)", "delta_h_kj_per_mol": -95, "gibbs_energy_of_reaction_kj_per_mol": -93}
{"reaction": "O=[N+]([O-])c1cocn1 + O[N+](=O)[O-] (nitric acid) ⇌ O=[N+]([O-])c1ncoc1[N+](=O)[O-] + O (water)", "delta_h_kj_per_mol": -53, "gibbs_energy_of_reaction_kj_per_mol": -49}
{"reaction": "O=[N+]([O-])c1cocn1 + O[N+](=O)[O-] (nitric acid) ⇌ O=[N+]([O-])c1coc([N+](=O)[O-])n1 + O (water)", "delta_h_kj_per_mol": -65, "gibbs_energy_of_reaction_kj_per_mol": -60}
{"reaction": "O=[N+]([O-])c1nc(-c2ccccc2)co1 + O[N+](=O)[O-] (nitric acid) ⇌ O=[N+]([O-])c1ccc(-c2coc([N+](=O)[O-])n2)cc1 + O (water)", "delta_h_kj_per_mol": -123, "gibbs_energy_of_reaction_kj_per_mol": -117}
{"reaction": "O=[N+]([O-])c1nc(-c2ccccc2)co1 + 3 [H][H] (hydrogen) ⇌ Nc1nc(-c2ccccc2)co1 + 2 O (water)", "delta_h_kj_per_mol": -525, "gibbs_energy_of_reaction_kj_per_mol": -511}
{"reaction": "O=[N+]([O-])c1nc(-c2ccccc2)co1 + ClCl (chlorine) ⇌ O=[N+]([O-])c1nc(-c2cccc(Cl)c2)co1 + Cl (hydrogen chloride)", "delta_h_kj_per_mol": -121, "gibbs_energy_of_reaction_kj_per_mol": -118}
{"reaction": "O=[N+]([O-])c1nc(-c2ccccc2)co1 + O[N+](=O)[O-] (nitric acid) ⇌ O=[N+]([O-])c1nc(-c2ccccc2)c([N+](=O)[O-])o1 + O (water)", "delta_h_kj_per_mol": -73, "gibbs_energy_of_reaction_kj_per_mol": -66}
{"reaction": "O=[N+]([O-])c1nc(-c2ccccc2)co1 + ClCl (chlorine) ⇌ O=[N+]([O-])c1nc(-c2ccccc2Cl)co1 + Cl (hydrogen chloride)", "delta_h_kj_per_mol": -119, "gibbs_energy_of_reaction_kj_per_mol": -115}
{"reaction": "O=[N+]([O-])c1nc(Br)co1 + 3 [H][H] (hydrogen) ⇌ Nc1nc(Br)co1 + 2 O (water)", "delta_h_kj_per_mol": -533, "gibbs_energy_of_reaction_kj_per_mol": -519}
{"reaction": "O=[N+]([O-])c1nc(Br)co1 + Cl (hydrogen chloride) ⇌ O=[N+]([O-])c1nc(Cl)co1 + Br (hydrogen bromide)", "delta_h_kj_per_mol": 4, "gibbs_energy_of_reaction_kj_per_mol": 4}
{"reaction": "O=[N+]([O-])c1nc(Br)co1 + ClCl (chlorine) ⇌ O=[N+]([O-])c1nc(Br)c(Cl)o1 + Cl (hydrogen chloride)", "delta_h_kj_per_mol": -101, "gibbs_energy_of_reaction_kj_per_mol": -99}
{"reaction": "O=[N+]([O-])c1nc(Br)co1 + O[N+](=O)[O-] (nitric acid) ⇌ O=[N+]([O-])c1nc(Br)c([N+](=O)[O-])o1 + O (water)", "delta_h_kj_per_mol": -69, "gibbs_energy_of_reaction_kj_per_mol": -64}